Conformers, calculated (isolated molecules, atoms numbered as in the SMILES, hydrogens last, ±0.1 kcal/mol)

C=C(NC(=O)N[C@H]1CC[C@@H]2C[C@@H]21)c1nc[nH]n1

| conformer | shape | energy above the lowest (kcal/mol) |
| --- | --- | --- |
| 1 | C1-C2-N3-C4 -6°; C2-N3-C4-O5 0°; N3-C4-N6-C7 -172°; C4-N6-C7-C8 73°; C1-C2-C13-N14 179°; hydrogen bond N3-H···N14 2.16 Å | 0.00 |
| 2 | C1-C2-N3-C4 -27°; C2-N3-C4-O5 176°; N3-C4-N6-C7 -170°; C4-N6-C7-C8 73°; C1-C2-C13-N14 -1° | 0.59 |
| 3 | C1-C2-N3-C4 6°; C2-N3-C4-O5 -2°; N3-C4-N6-C7 172°; C4-N6-C7-C8 125°; C1-C2-C13-N14 -178°; hydrogen bond N3-H···N14 2.15 Å | 0.96 |
| 4 | C1-C2-N3-C4 -22°; C2-N3-C4-O5 172°; N3-C4-N6-C7 -172°; C4-N6-C7-C8 170°; C1-C2-C13-N14 2° | 1.55 |
| 5 | C1-C2-N3-C4 24°; C2-N3-C4-O5 -176°; N3-C4-N6-C7 169°; C4-N6-C7-C8 172°; C1-C2-C13-N14 173° | 1.70 |

C=C(NC(=O)N[C@H]1CN[C@H]2CCS[C@H]3SCC[C@]321)c1cccnc1

| conformer | shape | energy above the lowest (kcal/mol) |
| --- | --- | --- |
| 1 | C1-C2-N3-C4 -129°; C2-N3-C4-O5 164°; N3-C4-N6-C7 -173°; C4-N6-C7-C8 -49°; C1-C2-C19-C20 -140° | 0.00 |
| 2 | C1-C2-N3-C4 130°; C2-N3-C4-O5 -173°; N3-C4-N6-C7 162°; C4-N6-C7-C8 64°; C1-C2-C19-C20 -34° | 0.57 |
| 3 | C1-C2-N3-C4 32°; C2-N3-C4-O5 180°; N3-C4-N6-C7 167°; C4-N6-C7-C8 157°; C1-C2-C19-C20 135° | 1.57 |
| 4 | C1-C2-N3-C4 5°; C2-N3-C4-O5 6°; N3-C4-N6-C7 -173°; C4-N6-C7-C8 150°; C1-C2-C19-C20 -136° | 1.59 |
| 5 | C1-C2-N3-C4 -46°; C2-N3-C4-O5 -175°; N3-C4-N6-C7 -174°; C4-N6-C7-C8 -43°; C1-C2-C19-C20 -35° | 1.97 |

C=C(NC(=O)N[C@H]1CN[C@H]2CCS[C@H]3SCC[C@@]321)c1cccnc1

| conformer | shape | energy above the lowest (kcal/mol) |
| --- | --- | --- |
| 1 | C1-C2-N3-C4 -126°; C2-N3-C4-O5 169°; N3-C4-N6-C7 171°; C4-N6-C7-C8 128°; C1-C2-C19-C20 -144°; N9 on C10 equatorial; S15 on C14 equatorial; C17 on C18 equatorial; C7 on C18 axial | 0.00 |
| 2 | C1-C2-N3-C4 -26°; C2-N3-C4-O5 9°; N3-C4-N6-C7 159°; C4-N6-C7-C8 139°; C1-C2-C19-C20 138°; N9 on C10 equatorial; S15 on C14 equatorial; C17 on C18 equatorial; C7 on C18 axial | 1.23 |
| 3 | C1-C2-N3-C4 13°; C2-N3-C4-O5 -3°; N3-C4-N6-C7 172°; C4-N6-C7-C8 78°; C1-C2-C19-C20 39°; N9 on C10 equatorial; S15 on C14 equatorial; C17 on C18 equatorial; C7 on C18 axial | 3.03 |
| 4 | C1-C2-N3-C4 7°; C2-N3-C4-O5 3°; N3-C4-N6-C7 170°; C4-N6-C7-C8 81°; C1-C2-C19-C20 -137°; N9 on C10 equatorial; S15 on C14 equatorial; C17 on C18 equatorial; C7 on C18 axial | 3.16 |
| 5 | C1-C2-N3-C4 -24°; C2-N3-C4-O5 7°; N3-C4-N6-C7 167°; C4-N6-C7-C8 136°; C1-C2-C19-C20 -41° | 3.41 |

C=C(NC(=O)N[C@H]1CN[C@H]2CCS[C@@H]3SCC[C@]321)c1cccnc1

| conformer | shape | energy above the lowest (kcal/mol) |
| --- | --- | --- |
| 1 | C1-C2-N3-C4 -122°; C2-N3-C4-O5 169°; N3-C4-N6-C7 166°; C4-N6-C7-C8 63°; C1-C2-C19-C20 -145° | 0.00 |
| 2 | C1-C2-N3-C4 119°; C2-N3-C4-O5 -165°; N3-C4-N6-C7 169°; C4-N6-C7-C8 57°; C1-C2-C19-C20 143° | 0.61 |
| 3 | C1-C2-N3-C4 -66°; C2-N3-C4-O5 -170°; N3-C4-N6-C7 168°; C4-N6-C7-C8 58°; C1-C2-C19-C20 -31° | 2.13 |
| 4 | C1-C2-N3-C4 13°; C2-N3-C4-O5 -1°; N3-C4-N6-C7 -171°; C4-N6-C7-C8 -44°; C1-C2-C19-C20 -139° | 2.98 |
| 5 | C1-C2-N3-C4 22°; C2-N3-C4-O5 -22°; N3-C4-N6-C7 -20°; C4-N6-C7-C8 162°; C1-C2-C19-C20 -46° | 3.34 |

C=C(NC(=O)N[C@H]1CN[C@H]2CCS[C@@H]3SCC[C@@]321)c1cccnc1

| conformer | shape | energy above the lowest (kcal/mol) |
| --- | --- | --- |
| 1 | C1-C2-N3-C4 -20°; C2-N3-C4-O5 5°; N3-C4-N6-C7 163°; C4-N6-C7-C8 157°; C1-C2-C19-C20 138°; N9 on C10 equatorial; S15 on C14 axial; C17 on C18 equatorial; C7 on C18 axial | 0.00 |
| 2 | C1-C2-N3-C4 -14°; C2-N3-C4-O5 2°; N3-C4-N6-C7 164°; C4-N6-C7-C8 142°; C1-C2-C19-C20 -39°; N9 on C10 axial; S15 on C14 equatorial; C17 on C18 axial; C7 on C18 equatorial | 1.65 |
| 3 | C1-C2-N3-C4 -9°; C2-N3-C4-O5 -1°; N3-C4-N6-C7 171°; C4-N6-C7-C8 159°; C1-C2-C19-C20 138° | 3.41 |
| 4 | C1-C2-N3-C4 -7°; C2-N3-C4-O5 -3°; N3-C4-N6-C7 171°; C4-N6-C7-C8 156°; C1-C2-C19-C20 -42° | 3.53 |
| 5 | C1-C2-N3-C4 32°; C2-N3-C4-O5 -173°; N3-C4-N6-C7 166°; C4-N6-C7-C8 67°; C1-C2-C19-C20 37° | 3.76 |

C=C(NC(C)=O)[C@H]1NCSc2nc3c(nc21)[C@H](Cl)C[C@H]3C(F)F

| conformer | shape | energy above the lowest (kcal/mol) |
| --- | --- | --- |
| 1 | C1-C2-N3-C4 -3°; C2-N3-C4-C5 176°; C1-C2-C7-N8 -134°; C19-C20-C21-F22 54° | 0.00 |
| 2 | C1-C2-N3-C4 -167°; C2-N3-C4-C5 -170°; C1-C2-C7-N8 102°; C19-C20-C21-F22 -67°; hydrogen bond N8-H···O6 2.01 Å | 0.48 |
| 3 | C1-C2-N3-C4 -3°; C2-N3-C4-C5 175°; C1-C2-C7-N8 -133°; C19-C20-C21-F22 -175° | 2.71 |
| 4 | C1-C2-N3-C4 -3°; C2-N3-C4-C5 -180°; C1-C2-C7-N8 7°; C19-C20-C21-F22 -63°; hydrogen bond N3-H···N15 2.00 Å | 2.73 |
| 5 | C1-C2-N3-C4 152°; C2-N3-C4-C5 176°; C1-C2-C7-N8 -93°; C19-C20-C21-F22 -64°; hydrogen bond N8-H···O6 2.06 Å | 3.20 |